**Isomers (computed, isolated molecules, 298.15 K)**

C6H14BNO3 (±0.9 kJ/mol)

| isomer | relative enthalpy (kJ/mol) |
| --- | --- |
| CC(C)(C)/C(CB(O)O)=N/O | 0 |
| CC(C)(C)/C(CB(O)O)=N\O | 22 |

C9H9ClF3N5O2 (±1.3 kJ/mol)

| isomer | relative enthalpy (kJ/mol) |
| --- | --- |
| O=C(CN1[C@@H](OC(F)(F)F)NC[C@@H]1Cl)c1cnnnc1 | 0 |
| O=C(CN1[C@@H](Cl)CN[C@H]1OC(F)(F)F)c1cnnnc1 | 3 |

C15H20O2 (±3 kJ/mol)

| isomer | relative enthalpy (kJ/mol) |
| --- | --- |
| COC(=O)[C@H]1CC[C@H](Cc2ccccc2)CC1 | 0 |
| CC(C)(C)/C=C/C(=O)OCCc1ccccc1 | 56 |
| COc1ccc([C@H]2CC[C@H](C(C)=O)CC2)cc1 | 69 |
| O=C[C@@H](CCc1ccccc1)COC1CCC1 | 196 |
| COc1ccc([C@@H](CC=O)CC2CCC2)cc1 | 197 |
| C=C[C@@H](COC)OC/C=C/Cc1ccccc1 | 281 |

C6H9NS (±1.5 kJ/mol)

| isomer | relative enthalpy (kJ/mol) |
| --- | --- |
| CC(C)c1ccsn1 | 0 |
| N#C[C@@H]1CCC[C@H]1S | 15 |
| C=CCSCCC#N | 86 |
| C=CCCSCC#N | 99 |

C11H11BrO2 (±1 kJ/mol)

| isomer | relative enthalpy (kJ/mol) |
| --- | --- |
| COC(=O)c1cccc(/C=C/CBr)c1 | 0 |
| COC(=O)c1cccc(/C=C\CBr)c1 | 5 |

C13H13NO (±1 kJ/mol)

| isomer | relative enthalpy (kJ/mol) |
| --- | --- |
| N#Cc1ccc([C@@H]2C[C@H]2/C=C/CO)cc1 | 0 |
| N#Cc1ccc([C@@H]2C[C@@H]2/C=C/CO)cc1 | 1 |
| N#Cc1ccc([C@@H]2C[C@@H]2/C=C\CO)cc1 | 4 |
| N#Cc1ccc([C@@H]2C[C@H]2/C=C\CO)cc1 | 5 |

C13H19N5O5 (±1.4 kJ/mol)

| isomer | relative enthalpy (kJ/mol) |
| --- | --- |
| O=C(O)[C@@H]1[C@@H](/N=N/c2ncon2)CC[C@]2(CNO)CCOC[C@@H]12 | 0 |
| O=C(O)[C@@H]1[C@@H](/N=N/c2ncon2)CC[C@@]2(CNO)CCOC[C@@H]12 | 7 |
| O=C(O)[C@@H]1[C@@H](/N=N/c2ncon2)CC[C@@]2(CNO)CCOC[C@H]12 | 21 |

C5H12O2Si (±1.5 kJ/mol)

| isomer | relative enthalpy (kJ/mol) |
| --- | --- |
| C[Si](C)(C)CC(=O)O | 0 |
| CC(C)OC(=O)C[SiH3] | 150 |
| CC(=O)O[C@@H](C)C[SiH3] | 156 |
| COC(=O)CCC[SiH3] | 183 |
| CCCC(=O)OC[SiH3] | 192 |